## Computed vibrations of C1=C[C@H](C2CC2)CC1, C8H12 (gas phase, harmonic)

Vibrational wavenumbers, cm⁻¹: 82, 97, 173, 263, 322, 430, 469, 591, 734, 764, 792, 832, 854, 864, 909, 926, 947, 961, 991, 1004, 1046, 1049, 1073, 1094, 1120, 1140, 1166, 1202, 1210, 1227, 1236, 1292, 1293, 1325, 1333, 1384, 1433, 1473, 1488, 1506, 1518, 1657, 2984, 3026, 3046, 3082, 3110, 3140, 3143, 3148, 3184, 3208, 3226, 3239
Zero-point energy: 112.7 kcal/mol
Entropy at 298.15 K (vibrations below 60 cm^-1 counted as 60): 358.1 J/(mol K)
Rotational constants (GHz): 5.199, 1.316, 1.117